Computed bonds broken and formed (gas phase, 298.15 K, bond dissociation enthalpies in kJ/mol, ±2 kJ/mol)

NCC#CCC(F)(F)F + F -> NF + CC#CCC(F)(F)F; broken N-C in NCC#CCC(F)(F)F 310, F-H in F 570; formed N-F in NF 292, C-H in CC#CCC(F)(F)F 384; ΔH 880 - 676 = 204 kJ/mol